Isomers (computed, isolated molecules, 298.15 K):

C5H9NO3S (±0.5 kcal/mol):

isomer: relative enthalpy (kcal/mol)
- CCC(=O)O/N=C\[S@@](C)=O: 70.4
- CC(=O)NCC(=O)OCS: 0.0
- COC(=O)CNC(=O)CS: 1.5
- C=CS(=O)(=O)CCC(N)=O: 22.8

C4H6N2O3 (±0.19 kcal/mol):

- CC(=O)N/C=C\[N+](=O)[O-]: 0.0
- CC(=O)N/C=C/[N+](=O)[O-]: 5.0

C13H10ClNOS (±0.3 kcal/mol):

- O=C1N[C@@H](c2cccs2)[C@H]1c1ccc(Cl)cc1: 0.0
- O=C1N[C@@H](c2cccs2)[C@@H]1c1ccc(Cl)cc1: 0.2

C9H8O2 (±0.2 kcal/mol):

- C#CCO/C=C/c1ccco1: 0.0
- C#CCO/C=C\c1ccco1: 0.3

C18H24ClNO2S (±0.3 kcal/mol):

- CO[C@@H](Cc1cccc2cc(Cl)[nH]c12)C[C@@H]1CCCS[C@H](C)O1: 0.0
- CO[C@@H](Cc1cccc2cc(Cl)[nH]c12)C[C@H]1CCCS[C@@H](C)O1: 3.9
- CO[C@@H](Cc1cccc2cc(Cl)[nH]c12)C[C@@H]1CCCS[C@@H](C)O1: 0.8
- CO[C@@H](Cc1cccc2cc(Cl)[nH]c12)C[C@H]1CCCS[C@H](C)O1: 0.5

C10H8ClNO (±0.2 kcal/mol):

- N#C/C=C(\O)Cc1ccc(Cl)cc1: 0.0
- N#C/C=C(/O)Cc1ccc(Cl)cc1: 2.2

C4H8O (±0.15 kcal/mol):

- C/C=C(/C)O: 0.0
- C/C=C(\C)O: 1.0

C7H15NS (±0.19 kcal/mol):

- NC[C@@H]1CCC[C@@H](S)C1: 1.1
- NC[C@@H]1CCC[C@H](S)C1: 0.0